## Calculated tautomeric equilibria (isolated molecules, 298.15 K, from a machine-learned potential, ±2 kJ/mol)

{"tautomer_a": "C=CCNC(=O)NCC(F)(F)F", "tautomer_b": "C=CCN=C(O)NCC(F)(F)F", "delta_h_a_to_b_kj_per_mol": 67, "delta_g_a_to_b_kj_per_mol": 67, "b_at_equilibrium": "<1"}
{"tautomer_a": "C=CCNC(=O)NCC(F)(F)F", "tautomer_b": "C=CCNC(O)=NCC(F)(F)F", "delta_h_a_to_b_kj_per_mol": 68, "delta_g_a_to_b_kj_per_mol": 67, "b_at_equilibrium": "<1"}
{"tautomer_a": "C=CCNC(=O)NCC(N)=O", "tautomer_b": "C=CCNC(O)=NCC(=N)O", "delta_h_a_to_b_kj_per_mol": 120, "delta_g_a_to_b_kj_per_mol": 117, "b_at_equilibrium": "<1"}
{"tautomer_a": "C=CCNC(=O)NCC(N)=O", "tautomer_b": "C=CCN=C(O)NCC(=N)O", "delta_h_a_to_b_kj_per_mol": 109, "delta_g_a_to_b_kj_per_mol": 112, "b_at_equilibrium": "<1"}
{"tautomer_a": "C=CCNC(=O)NCC(N)=O", "tautomer_b": "C=CCN=C(O)NC=C(N)O", "delta_h_a_to_b_kj_per_mol": 160, "delta_g_a_to_b_kj_per_mol": 158, "b_at_equilibrium": "<1"}
{"tautomer_a": "C=CCNC(=O)NCC(N)=O", "tautomer_b": "C=CCN=C(O)NCC(N)=O", "delta_h_a_to_b_kj_per_mol": 66, "delta_g_a_to_b_kj_per_mol": 67, "b_at_equilibrium": "<1"}
{"tautomer_a": "C=CCNC(=O)NCCC", "tautomer_b": "C=CCNC(O)=NCCC", "delta_h_a_to_b_kj_per_mol": 72, "delta_g_a_to_b_kj_per_mol": 72, "b_at_equilibrium": "<1"}
{"tautomer_a": "C=CCNC(=O)NCCC", "tautomer_b": "C=CCN=C(O)NCCC", "delta_h_a_to_b_kj_per_mol": 68, "delta_g_a_to_b_kj_per_mol": 67, "b_at_equilibrium": "<1"}
{"tautomer_a": "C=CCNC(=O)NCCO", "tautomer_b": "C=CCNC(O)=NCCO", "delta_h_a_to_b_kj_per_mol": 62, "delta_g_a_to_b_kj_per_mol": 62, "b_at_equilibrium": "<1"}
{"tautomer_a": "C=CCNC(=O)NCCO", "tautomer_b": "C=CCN=C(O)NCCO", "delta_h_a_to_b_kj_per_mol": 64, "delta_g_a_to_b_kj_per_mol": 65, "b_at_equilibrium": "<1"}
{"tautomer_a": "C=CCNC(=O)NCCc1ccccc1", "tautomer_b": "C=CCN=C(O)NCCc1ccccc1", "delta_h_a_to_b_kj_per_mol": 68, "delta_g_a_to_b_kj_per_mol": 70, "b_at_equilibrium": "<1"}
{"tautomer_a": "C=CCNC(=O)NCCc1ccccc1", "tautomer_b": "C=CCNC(O)=NCCc1ccccc1", "delta_h_a_to_b_kj_per_mol": 67, "delta_g_a_to_b_kj_per_mol": 68, "b_at_equilibrium": "<1"}
{"tautomer_a": "C=CCNC(=O)NCNC(C)=O", "tautomer_b": "C=CCN=C(O)NCNC(C)=O", "delta_h_a_to_b_kj_per_mol": 75, "delta_g_a_to_b_kj_per_mol": 75, "b_at_equilibrium": "<1"}
{"tautomer_a": "C=CCNC(=O)NCNC(C)=O", "tautomer_b": "C=CCN=C(O)NCN=C(C)O", "delta_h_a_to_b_kj_per_mol": 122, "delta_g_a_to_b_kj_per_mol": 130, "b_at_equilibrium": "<1"}
{"tautomer_a": "C=CCNC(=O)NCNC(C)=O", "tautomer_b": "C=CCNC(=O)NCNC(=C)O", "delta_h_a_to_b_kj_per_mol": 108, "delta_g_a_to_b_kj_per_mol": 115, "b_at_equilibrium": "<1"}
{"tautomer_a": "C=CCNC(=O)NCNC(C)=O", "tautomer_b": "C=CCNC(O)=NCNC(C)=O", "delta_h_a_to_b_kj_per_mol": 54, "delta_g_a_to_b_kj_per_mol": 59, "b_at_equilibrium": "<1"}